Enthalpies of isomers (calculated, gas phase, 298.15 K):

**C14H18N4O2S2 (±0.014 eV)**

isomer                                             enthalpy above the lowest of these (eV)
O=S(=O)(c1ccnnn1)[C@@H]1CCC[C@H](SCc2ccc[nH]2)C1   0.000
O=S(=O)(c1ccnnn1)[C@@H]1CCC[C@@H](SCc2ccc[nH]2)C1  0.018

**C8H11ClO3 (±0.02 eV)**

isomer                           enthalpy above the lowest of these (eV)
O=C(CCCl)OC(=O)CC1CC1            0.798
C=C(C)CC(=O)OC(=O)CCCl           0.367
CC(=O)O[C@@H]1CC[C@@H](CCl)C1=O  0.000
CC(=O)CCC(=O)/C=C(\O)CCl         0.355
C=CCCC(=O)OC(=O)CCCl             0.524

**C6H15N3OS (±0.02 eV)**

isomer                   enthalpy above the lowest of these (eV)
CSCNC(=O)NCN(C)C         0.000
CSCNC(=O)[C@@H](N)N(C)C  0.184
CS[C@@H](N)C(=O)NCN(C)C  0.333

**C12H13NO3 (±0.011 eV)**

isomer                                        enthalpy above the lowest of these (eV)
CO/C=C\[C@@H]1C[C@H]1c1ccc([N+](=O)[O-])cc1   0.066
CO/C=C\[C@@H]1C[C@@H]1c1ccc([N+](=O)[O-])cc1  0.049
CO/C=C/[C@@H]1C[C@@H]1c1ccc([N+](=O)[O-])cc1  0.029
CO/C=C/[C@@H]1C[C@H]1c1ccc([N+](=O)[O-])cc1   0.000